Computed conformers (gas phase, atoms numbered as in the SMILES, hydrogens last, ±0.4 kJ/mol):

**C#C[C@@H](CF)CC[N+](=O)[O-]**

{"conformer": "1", "shape": "C2-C3-C4-F5 -176°; C2-C3-C6-C7 62°; C3-C6-C7-N8 66°; C6-C7-N8-O9 77°", "relative_energy_kj_per_mol": 0.00}
{"conformer": "2", "shape": "C2-C3-C4-F5 -176°; C2-C3-C6-C7 62°; C3-C6-C7-N8 179°; C6-C7-N8-O9 87°", "relative_energy_kj_per_mol": 1.55}
{"conformer": "3", "shape": "C2-C3-C4-F5 72°; C2-C3-C6-C7 -180°; C3-C6-C7-N8 -59°; C6-C7-N8-O9 103°", "relative_energy_kj_per_mol": 2.82}
{"conformer": "4", "shape": "C2-C3-C4-F5 -176°; C2-C3-C6-C7 63°; C3-C6-C7-N8 -78°; C6-C7-N8-O9 135°", "relative_energy_kj_per_mol": 3.43}
{"conformer": "5", "shape": "C2-C3-C4-F5 -180°; C2-C3-C6-C7 -61°; C3-C6-C7-N8 174°; C6-C7-N8-O9 92°", "relative_energy_kj_per_mol": 4.58}

18
C#C[C@@H](CF)CC[N+](=O)[O-] conformer 1, 0.00 kJ/mol
C 0.0961 -2.7898 0.1652
C 0.3874 -1.6205 0.1620
C 0.7472 -0.2033 0.1047
C 2.1329 -0.0761 -0.5110
F 2.5182 1.2530 -0.4979
C -0.2790 0.6011 -0.6993
C -1.6697 0.5805 -0.0903
N -1.6475 1.3033 1.2169
O -1.6326 2.5236 1.1754
O -1.6052 0.6296 2.2359
H -0.1605 -3.8199 0.1884
H 0.7988 0.1866 1.1247
H 2.1285 -0.4163 -1.5467
H 2.8625 -0.6473 0.0588
H -0.3532 0.1793 -1.7027
H 0.0619 1.6312 -0.7914
H -2.0072 -0.4290 0.1220
H -2.3786 1.1143 -0.7147

18
C#C[C@@H](CF)CC[N+](=O)[O-] conformer 2, 1.55 kJ/mol
C 2.5517 -0.9927 -0.8196
C 1.5736 -0.2890 -0.8059
C 0.3595 0.5282 -0.8104
C -0.2095 0.5506 -2.2218
F -1.3080 1.3913 -2.2557
C -0.6789 0.0068 0.1861
C -0.1487 0.0517 1.6077
N -1.2079 -0.4534 2.5277
O -1.2514 -1.6587 2.7200
O -1.9839 0.3667 2.9933
H 3.4197 -1.6046 -0.8279
H 0.6248 1.5553 -0.5453
H 0.5266 0.9259 -2.9297
H -0.5349 -0.4451 -2.5221
H -0.9399 -1.0214 -0.0682
H -1.5754 0.6206 0.1107
H 0.0720 1.0667 1.9245
H 0.7105 -0.5987 1.7365

18
C#C[C@@H](CF)CC[N+](=O)[O-] conformer 3, 2.82 kJ/mol
C -1.0195 -0.7035 -3.0582
C -0.4724 -0.4877 -2.0070
C 0.1714 -0.2164 -0.7205
C 1.1331 0.9595 -0.8186
F 0.4195 2.1432 -0.9342
C -0.9062 -0.0041 0.3527
C -0.3580 0.2916 1.7380
N 0.5165 -0.8366 2.1775
O 1.7276 -0.6691 2.1244
O -0.0373 -1.8694 2.5166
H -1.4943 -0.8967 -3.9878
H 0.7793 -1.0877 -0.4563
H 1.7697 0.8637 -1.6952
H 1.7491 1.0267 0.0763
H -1.5404 -0.8877 0.3979
H -1.5310 0.8385 0.0613
H -1.1623 0.3501 2.4644
H 0.2550 1.1857 1.7685

18
C#C[C@@H](CF)CC[N+](=O)[O-] conformer 4, 3.43 kJ/mol
C 2.1488 0.9894 0.9139
C 1.2394 0.2110 0.7803
C 0.1136 -0.7119 0.6343
C -0.4600 -0.9987 2.0139
F -1.4651 -1.9468 1.9028
C -0.9742 -0.1740 -0.2998
C -0.5145 0.0337 -1.7279
N 0.2978 1.2846 -1.8976
O 1.3154 1.2047 -2.5658
O -0.1380 2.3052 -1.3916
H 2.9501 1.6804 1.0042
H 0.4891 -1.6562 0.2302
H -0.8925 -0.0969 2.4463
H 0.3059 -1.3936 2.6777
H -1.3707 0.7648 0.0864
H -1.7883 -0.8976 -0.3162
H -1.3653 0.1757 -2.3906
H 0.1085 -0.7735 -2.1004

**C#C[C@@H](CO)CCCl**

{"conformer": "1", "shape": "C2-C3-C4-O5 60°; C3-C4-O5-H13 -61°; C2-C3-C6-C7 58°; C3-C6-C7-Cl8 63°", "relative_energy_kj_per_mol": 0.00}
{"conformer": "2", "shape": "C2-C3-C4-O5 66°; C3-C4-O5-H13 -62°; C2-C3-C6-C7 -175°; C3-C6-C7-Cl8 -58°", "relative_energy_kj_per_mol": 2.14}
{"conformer": "3", "shape": "C2-C3-C4-O5 -176°; C3-C4-O5-H13 70°; C2-C3-C6-C7 63°; C3-C6-C7-Cl8 65°", "relative_energy_kj_per_mol": 4.73}
{"conformer": "4", "shape": "C2-C3-C4-O5 54°; C3-C4-O5-H13 -59°; C2-C3-C6-C7 -61°; C3-C6-C7-Cl8 175°", "relative_energy_kj_per_mol": 7.07}
{"conformer": "5", "shape": "C2-C3-C4-O5 -173°; C3-C4-O5-H13 -78°; C2-C3-C6-C7 60°; C3-C6-C7-Cl8 66°", "relative_energy_kj_per_mol": 8.14}

17
C#C[C@@H](CO)CCCl conformer 1, 0.00 kJ/mol
C -1.1178 2.0612 0.9735
C -0.8676 1.0019 0.4531
C -0.5216 -0.2419 -0.2397
C -0.6591 -0.0333 -1.7502
O 0.1930 0.9837 -2.2355
C 0.8894 -0.7064 0.1271
C 1.0915 -0.9387 1.6070
Cl 0.0433 -2.2599 2.2131
H -1.3536 2.9790 1.4529
H -1.2354 -1.0135 0.0591
H -1.7028 0.1810 -1.9921
H -0.3667 -0.9466 -2.2653
H -0.0559 1.8015 -1.7962
H 1.6049 0.0505 -0.1988
H 1.1070 -1.6249 -0.4197
H 2.1119 -1.2374 1.8239
H 0.8394 -0.0562 2.1879

17
C#C[C@@H](CO)CCCl conformer 2, 2.14 kJ/mol
C 2.3645 -0.2429 -1.8003
C 1.6045 -0.1725 -0.8662
C 0.6278 -0.0287 0.2157
C 0.1424 1.4222 0.2679
O -0.5959 1.7849 -0.8819
C -0.5144 -1.0325 0.0156
C -1.6437 -0.8982 1.0126
Cl -1.0698 -1.0855 2.6996
H 3.0520 -0.3246 -2.6052
H 1.1228 -0.2408 1.1661
H -0.5240 1.5568 1.1172
H 1.0028 2.0800 0.4092
H -0.0074 1.7109 -1.6382
H -0.1054 -2.0418 0.0554
H -0.9414 -0.8881 -0.9780
H -2.3890 -1.6717 0.8566
H -2.1259 0.0726 0.9539

17
C#C[C@@H](CO)CCCl conformer 3, 4.73 kJ/mol
C -0.4714 1.6893 -2.1059
C -0.1260 0.8440 -1.3182
C 0.3130 -0.1499 -0.3382
C 1.8230 -0.0211 -0.1158
O 2.3204 -1.0206 0.7533
C -0.4542 -0.0092 0.9771
C -1.9394 -0.2604 0.8406
Cl -2.2738 -1.9591 0.3766
H -0.7789 2.4223 -2.8097
H 0.1153 -1.1445 -0.7489
H 2.0416 0.9332 0.3613
H 2.3351 -0.0402 -1.0797
H 2.2812 -1.8635 0.2974
H -0.3214 1.0086 1.3537
H -0.0257 -0.6944 1.7071
H -2.4560 -0.0966 1.7808
H -2.3827 0.3623 0.0685

17
C#C[C@@H](CO)CCCl conformer 4, 7.07 kJ/mol
C -2.2611 -0.5450 -1.2470
C -1.5153 -0.3121 -0.3278
C -0.5520 -0.0785 0.7517
C 0.2938 -1.3413 0.9579
O 0.9196 -1.7922 -0.2257
C 0.2743 1.1958 0.5140
C 1.1060 1.1717 -0.7524
Cl 1.9023 2.7585 -0.9803
H -2.9417 -0.7281 -2.0414
H -1.1164 0.0756 1.6754
H -0.3366 -2.1253 1.3846
H 1.0949 -1.1240 1.6630
H 0.2258 -1.9786 -0.8652
H 0.9296 1.3478 1.3727
H -0.4038 2.0480 0.4693
H 0.4899 1.0019 -1.6305
H 1.8905 0.4257 -0.7181

**C#C[C@@H](CS)CCOC(C)=O**

{"conformer": "1", "shape": "C2-C3-C4-S5 67°; C3-C4-S5-H16 -59°; C2-C3-C6-C7 -178°; C3-C6-C7-O8 -56°; C6-C7-O8-C9 -178°", "relative_energy_kj_per_mol": 0.00}
{"conformer": "2", "shape": "C2-C3-C4-S5 64°; C3-C4-S5-H16 -62°; C2-C3-C6-C7 62°; C3-C6-C7-O8 -180°; C6-C7-O8-C9 -81°", "relative_energy_kj_per_mol": 0.68}
{"conformer": "3", "shape": "C2-C3-C4-S5 -171°; C3-C4-S5-H16 71°; C2-C3-C6-C7 66°; C3-C6-C7-O8 62°; C6-C7-O8-C9 83°", "relative_energy_kj_per_mol": 0.88}
{"conformer": "4", "shape": "C2-C3-C4-S5 -67°; C3-C4-S5-H16 61°; C2-C3-C6-C7 -59°; C3-C6-C7-O8 -74°; C6-C7-O8-C9 -178°", "relative_energy_kj_per_mol": 3.32}
{"conformer": "5", "shape": "C2-C3-C4-S5 -172°; C3-C4-S5-H16 71°; C2-C3-C6-C7 64°; C3-C6-C7-O8 180°; C6-C7-O8-C9 -178°", "relative_energy_kj_per_mol": 3.88}

**C#CC[C@@H](CCC#N)[N+](=O)[O-]**

{"conformer": "1", "shape": "C2-C3-C4-C5 65°; C3-C4-C5-C6 -178°; C4-C5-C6-C7 63°; C3-C4-N9-O10 -58°", "relative_energy_kj_per_mol": 0.00}
{"conformer": "2", "shape": "C2-C3-C4-C5 -57°; C3-C4-C5-C6 -171°; C4-C5-C6-C7 60°; C3-C4-N9-O10 65°", "relative_energy_kj_per_mol": 0.05}
{"conformer": "3", "shape": "C2-C3-C4-C5 67°; C3-C4-C5-C6 -180°; C4-C5-C6-C7 178°; C3-C4-N9-O10 126°", "relative_energy_kj_per_mol": 1.61}
{"conformer": "4", "shape": "C2-C3-C4-C5 -180°; C3-C4-C5-C6 -179°; C4-C5-C6-C7 63°; C3-C4-N9-O10 127°", "relative_energy_kj_per_mol": 1.71}
{"conformer": "5", "shape": "C2-C3-C4-C5 178°; C3-C4-C5-C6 177°; C4-C5-C6-C7 175°; C3-C4-N9-O10 129°", "relative_energy_kj_per_mol": 3.07}

19
C#CC[C@@H](CCC#N)[N+](=O)[O-] conformer 1, 0.00 kJ/mol
C 2.6761 1.5019 1.3361
C 2.2685 0.6147 0.6311
C 1.7364 -0.4545 -0.2073
C 0.2252 -0.5845 -0.0239
C -0.5383 0.6336 -0.5119
C -2.0481 0.5275 -0.2866
C -2.3735 0.4519 1.1383
N -2.5837 0.3996 2.2737
N -0.2345 -1.7760 -0.8205
O -0.0008 -1.7653 -2.0207
O -0.8251 -2.6612 -0.2239
H 3.0483 2.2791 1.9566
H 2.2150 -1.3982 0.0568
H 1.9532 -0.2579 -1.2571
H -0.0235 -0.8251 1.0071
H -0.1448 1.5001 0.0180
H -0.3430 0.7671 -1.5754
H -2.4604 -0.3517 -0.7834
H -2.5470 1.3989 -0.7072

19
C#CC[C@@H](CCC#N)[N+](=O)[O-] conformer 2, 0.05 kJ/mol
C 0.4974 -2.5329 2.0756
C 0.1950 -2.1923 0.9609
C -0.1427 -1.7378 -0.3852
C 0.1138 -0.2425 -0.5849
C -0.6277 0.6333 0.4019
C -0.5640 2.1277 0.0775
C -1.1369 2.4091 -1.2395
N -1.5914 2.5676 -2.2908
N 1.6097 -0.0249 -0.5025
O 2.2734 -0.5413 -1.3856
O 2.0574 0.6283 0.4263
H 0.7715 -2.8468 3.0522
H 0.4353 -2.2927 -1.1224
H -1.1982 -1.9206 -0.5875
H -0.1316 0.0152 -1.6146
H -0.2349 0.4656 1.4017
H -1.6696 0.3102 0.3945
H -1.1210 2.6921 0.8235
H 0.4647 2.4827 0.0992

19
C#CC[C@@H](CCC#N)[N+](=O)[O-] conformer 3, 1.61 kJ/mol
C 3.0642 0.1682 1.5023
C 2.4614 0.1190 0.4607
C 1.6980 0.0426 -0.7808
C 0.2957 -0.5012 -0.5147
C -0.5543 0.4406 0.3187
C -1.9533 -0.1191 0.5821
C -2.7299 0.7903 1.4227
N -3.3197 1.5279 2.0890
N -0.3870 -0.7061 -1.8396
O -0.8577 -1.8102 -2.0655
O -0.4466 0.2561 -2.5893
H 3.6087 0.2219 2.4123
H 2.2124 -0.6093 -1.4878
H 1.6178 1.0272 -1.2401
H 0.3414 -1.4937 -0.0736
H -0.6252 1.4011 -0.1915
H -0.0356 0.6021 1.2628
H -1.8923 -1.0857 1.0826
H -2.4982 -0.2717 -0.3502

19
C#CC[C@@H](CCC#N)[N+](=O)[O-] conformer 4, 1.71 kJ/mol
C -1.5712 2.4170 2.3305
C -0.6788 1.7048 1.9489
C 0.3635 0.8179 1.4425
C -0.0217 0.1727 0.1173
C 1.0644 -0.7566 -0.3985
C 0.7238 -1.4012 -1.7440
C 0.5962 -0.3972 -2.8009
N 0.5144 0.4310 -3.6030
N -1.2688 -0.6491 0.3151
O -2.2071 -0.4380 -0.4337
O -1.2364 -1.5020 1.1901
H -2.3533 3.0479 2.6735
H 0.5745 0.0344 2.1703
H 1.2836 1.3805 1.2800
H -0.2997 0.9207 -0.6216
H 1.9824 -0.1768 -0.4940
H 1.2341 -1.5402 0.3391
H -0.2080 -1.9644 -1.6841
H 1.5079 -2.1014 -2.0276